Reaction energies, computed (gas phase, 298.15 K, ±3 kJ/mol)

reaction	type	heat of reaction (kJ/mol)
CP(C)CC(=O)CCO = C=CC(=O)CP(C)C + water, O	loss of water	46
C=CS(=O)(=O)CCO + hydrogen, [H][H] = CCS(=O)(=O)CCO	hydrogenation of the C=C bond	-140
C=CS(=O)(=O)CCO + chlorine, ClCl = C=CS(=O)(=O)C(Cl)CO + hydrogen chloride, Cl	chlorination of a saturated carbon	-106
CS(=O)(=O)OC=CCBr + water, O = CS(=O)(=O)OCC(O)CBr	addition of water to the C=C bond	-44
CS(=O)(=O)OC=CCBr + chlorine, ClCl = O=S(=O)(CCl)OC=CCBr + hydrogen chloride, Cl	chlorination of a saturated carbon	-78
O=C(O)CC=Cc1cccc(C2CC2)c1 + water, O = O=C(O)CCC(O)c1cccc(C2CC2)c1	addition of water to the C=C bond	-35
O=C(O)CC=Cc1cccc(C2CC2)c1 + methane, C = CCC=Cc1cccc(C2CC2)c1 + formic acid, O=CO	exchange of groups with methane	38